Proton affinities, calculated (isolated molecules, 298.15 K, from a machine-learned potential, ±2 kJ/mol):

**CSc1ncccc1C(C)=O**

ion formed	atom	proton affinity (kJ/mol)
CSc1[nH+]cccc1C(C)=O	N	919.4
CSc1ncccc1C(C)=[OH+]	O	880.6

**NCCNC(=O)OCN**

ion formed	atom	proton affinity (kJ/mol)
NCOC(=O)NCC[NH3+]	N	972.4
NCCNC(=O)OC[NH3+]	N	928.1

**NCOC(=O)c1cccc(C(=O)O)c1**

ion formed	atom	proton affinity (kJ/mol)
[NH3+]COC(=O)c1cccc(C(=O)O)c1	N	893.7
NCOC(=[OH+])c1cccc(C(=O)O)c1	O	872.1
NCOC(=O)c1cccc(C(O)=[OH+])c1	O	826.2

**COc1ccc(F)o1**

ion formed	atom	proton affinity (kJ/mol)
C[OH+]c1ccc(F)o1	O	733.0

**C#Cc1c[nH]c2cc(S(C)(=O)=O)ccc12**

ion formed	atom	proton affinity (kJ/mol)
C#Cc1c[nH]c2cc(S(C)(=O)=[OH+])ccc12	O	849.6

**C=CC(=O)NC(=O)CC(C)(OC)c1cc[nH]n1**

ion formed	atom	proton affinity (kJ/mol)
C=CC(=O)NC(=[OH+])CC(C)(OC)c1cc[nH]n1	O	956.5
C=CC(=O)NC(=O)CC(C)(OC)c1cc[nH][nH+]1	N	954.2
C=CC(=[OH+])NC(=O)CC(C)(OC)c1cc[nH]n1	O	952.3
C=CC(=O)NC(=O)CC(C)([OH+]C)c1cc[nH]n1	O	908.7

**CS(=O)C(=O)CCC(=O)CCl**

ion formed	atom	proton affinity (kJ/mol)
CS(=[OH+])C(=O)CCC(=O)CCl	O	902.4